Relaxed molecules, calculated positions (bohr). Atoms in the order of the SMILES, hydrogens last

C[C@H]1O[C@@H]1[C@H]1CO1

atom x y z
C1 1.032 -4.516 -0.771
C2 1.135 -1.736 -1.280
O3 -0.961 -0.686 -2.640
C4 -0.596 0.032 -0.060
C5 0.101 2.718 0.346
C6 -1.646 4.450 1.595
O7 0.469 3.416 2.927
H8 1.517 -5.580 -2.463
H9 -0.861 -5.059 -0.178
H10 2.365 -5.018 0.716
H11 2.946 -0.989 -1.895
H12 -1.985 -0.714 1.254
H13 1.480 3.476 -0.966
H14 -3.469 3.752 2.204
H15 -1.523 6.454 1.210

CC(=O)N/N=C/C=C\Br

atom x y z
C1 -0.010 -5.402 -0.191
C2 -0.586 -4.033 2.223
O3 -1.090 -5.061 4.211
N4 -0.527 -1.432 2.119
N5 0.028 -0.165 -0.026
C6 0.001 2.264 0.117
C7 0.582 3.721 -2.115
C8 0.615 6.241 -2.270
Br9 -0.111 8.410 0.453
H10 -0.131 -7.414 0.183
H11 1.868 -4.911 -0.867
H12 -1.345 -4.863 -1.656
H13 -0.932 -0.499 3.742
H14 -0.449 3.245 1.869
H15 1.027 2.659 -3.806
H16 1.058 7.241 -3.986